Calculated proton affinities (isolated molecules, 298.15 K, machine-learned potential, ±1.9 kJ/mol):

C#CBCP(C)C

ion formed: atom; proton affinity (kJ/mol)
- C#CBC[PH+](C)C: P; 967.9

C#CCBCB(O)O

- C#CCBCB(O)[OH2+]: O; 808.4